## Electron affinities of radicals (calculated, gas phase, 298.15 K, ±2 kJ/mol)

radical                           anion                              electron affinity (kJ/mol)
O=S(=O)([CH]Cc1ccccc1)NCC(F)(F)F  O=S(=O)([CH-]Cc1ccccc1)NCC(F)(F)F  233
O=S(=O)(CCc1ccccc1)[N]CC(F)(F)F   O=S(=O)(CCc1ccccc1)[N-]CC(F)(F)F   343
O=S(=O)([CH]Cc1ccccc1)NCO         O=S(=O)([CH-]Cc1ccccc1)NCO         224
O=S(=O)(CCc1ccccc1)[N]CO          O=S(=O)(CCc1ccccc1)[N-]CO          325
[O]CNS(=O)(=O)CCc1ccccc1          O=S(=O)(CCc1ccccc1)NC[O-]          289
O=S(=O)([CH]Cc1ccccc1)NCS         O=S(=O)([CH-]Cc1ccccc1)NCS         217
O=S(=O)(CCc1ccccc1)[N]CS          O=S(=O)(CCc1ccccc1)[N-]CS          322
O=S(=O)(CCc1ccccc1)NC[S]          O=S(=O)(CCc1ccccc1)NC[S-]          293